Bond dissociation enthalpies, computed (gas phase, 298.15 K, ±0.02 eV):

CS(=O)(=O)OC1CC(CO)CO1

| bond | radicals formed | bond dissociation enthalpy (eV) |
| --- | --- | --- |
| O-H | CS(=O)(=O)OC1CC(C[O])CO1 + hydrogen atom ([H]) | 4.575 |
| C-H | [CH2]S(=O)(=O)OC1CC(CO)CO1 + hydrogen atom ([H]) | 4.551 |
| C-H | CS(=O)(=O)O[C]1CC(CO)CO1 + hydrogen atom ([H]) | 4.365 |
| C-H | CS(=O)(=O)OC1[CH]C(CO)CO1 + hydrogen atom ([H]) | 4.331 |
| C-H | CS(=O)(=O)OC1C[C](CO)CO1 + hydrogen atom ([H]) | 4.264 |
| C-H | CS(=O)(=O)OC1CC(CO)[CH]O1 + hydrogen atom ([H]) | 4.180 |
| C-H | CS(=O)(=O)OC1CC([CH]O)CO1 + hydrogen atom ([H]) | 4.121 |
| C-O | [CH2]C1COC(OS(C)(=O)=O)C1 + hydroxyl radical ([OH]) | 4.092 |
| C-O | CS([O])(=O)=O + OCC1C[CH]OC1 | 4.000 |
| C-C | CS(=O)(=O)OC1C[CH]CO1 + [CH2]O | 3.709 |
| O-S | C[S](=O)=O + [O]C1CC(CO)CO1 | 3.524 |
| C-S | methyl radical ([CH3]) + O=[S](=O)OC1CC(CO)CO1 | 3.442 |

CS(=O)(=O)OC1CC(O)CO1

| bond | radicals formed | bond dissociation enthalpy (eV) |
| --- | --- | --- |
| O-H | CS(=O)(=O)OC1CC([O])CO1 + hydrogen atom ([H]) | 4.682 |
| C-H | [CH2]S(=O)(=O)OC1CC(O)CO1 + hydrogen atom ([H]) | 4.547 |
| C-H | CS(=O)(=O)OC1[CH]C(O)CO1 + hydrogen atom ([H]) | 4.456 |
| C-H | CS(=O)(=O)O[C]1CC(O)CO1 + hydrogen atom ([H]) | 4.319 |
| C-H | CS(=O)(=O)OC1C[C](O)CO1 + hydrogen atom ([H]) | 4.228 |
| C-H | CS(=O)(=O)OC1CC(O)[CH]O1 + hydrogen atom ([H]) | 4.168 |
| C-O | CS(=O)(=O)OC1C[CH]CO1 + hydroxyl radical ([OH]) | 4.116 |
| C-O | CS([O])(=O)=O + OC1C[CH]OC1 | 3.992 |
| O-S | C[S](=O)=O + [O]C1CC(O)CO1 | 3.556 |
| C-S | methyl radical ([CH3]) + O=[S](=O)OC1CC(O)CO1 | 3.452 |

CS(=O)(=O)OC1CCCO1

| bond | radicals formed | bond dissociation enthalpy (eV) |
| --- | --- | --- |
| C-H | [CH2]S(=O)(=O)OC1CCCO1 + hydrogen atom ([H]) | 4.548 |
| C-H | CS(=O)(=O)OC1[CH]CCO1 + hydrogen atom ([H]) | 4.324 |
| C-H | CS(=O)(=O)O[C]1CCCO1 + hydrogen atom ([H]) | 4.289 |
| C-H | CS(=O)(=O)OC1C[CH]CO1 + hydrogen atom ([H]) | 4.285 |
| C-H | CS(=O)(=O)OC1CC[CH]O1 + hydrogen atom ([H]) | 4.157 |
| C-O | CS([O])(=O)=O + [CH]1CCCO1 | 4.007 |
| O-S | C[S](=O)=O + [O]C1CCCO1 | 3.558 |
| C-S | methyl radical ([CH3]) + O=[S](=O)OC1CCCO1 | 3.432 |

CSC1CC(Br)CO1

| bond | radicals formed | bond dissociation enthalpy (eV) |
| --- | --- | --- |
| C-H | CSC1C[C](Br)CO1 + hydrogen atom ([H]) | 4.225 |
| C-H | CSC1[CH]C(Br)CO1 + hydrogen atom ([H]) | 4.136 |
| C-H | [CH2]SC1CC(Br)CO1 + hydrogen atom ([H]) | 4.126 |
| C-H | CS[C]1CC(Br)CO1 + hydrogen atom ([H]) | 4.000 |
| C-H | CSC1CC(Br)[CH]O1 + hydrogen atom ([H]) | 3.885 |
| C-S | methyl radical ([CH3]) + [S]C1CC(Br)CO1 | 3.280 |
| C-S | C[S] + BrC1C[CH]OC1 | 3.068 |
| C-Br | CSC1C[CH]CO1 + bromine atom ([Br]) | 2.970 |